Proton affinities, calculated (isolated molecules, 298.15 K, machine-learned potential, ±0.5 kcal/mol)

**CCCNS(=O)(=O)CC=O**

ion formed: atom; proton affinity (kcal/mol)
CCCNS(=O)(=[OH+])CC=O: O; 196.1

**C=CC=CC(=O)S**

C=CC=CC(=[OH+])S: O; 201.1

**COC1CCN(P(C)CC(CCl)CCl)CC1C#Cc1cccs1**

COC1CCN([PH+](C)CC(CCl)CCl)CC1C#Cc1cccs1: P; 239.0
COC1CC[NH+](P(C)CC(CCl)CCl)CC1C#Cc1cccs1: N; 230.1

**NCCCC(CN)CC(N)=O**

NCC(CCC[NH3+])CC(N)=O: N; 242.2
NCCCC(C[NH3+])CC(N)=O: N; 239.2

**CCC1CCC(O)C1**

CCC1CCC([OH2+])C1: O; 193.1

**CS(=O)CCOO**

CS(=[OH+])CCOO: O; 214.7

**CN(CC(=O)O)C(=O)CC(F)(F)F**

CN(CC(=O)O)C(=[OH+])CC(F)(F)F: O; 209.3

**NCC(O)C(=O)OCS**

[NH3+]CC(O)C(=O)OCS: N; 222.0
NCC(O)C(=O)OC[SH2+]: S; 185.5

**C=CCC(O)C=CCN**

C=CCC(O)C=CC[NH3+]: N; 231.4

**C=CC(OCC=COC(C)=O)SC**

C=CC(OCC=COC(C)=[OH+])SC: O; 207.2
C=CC(OCC=COC(C)=O)[SH+]C: S; 207.1
C=CC([OH+]CC=COC(C)=O)SC: O; 200.8

**COC(=O)C1CCC(S(C)(=O)=O)C1**

COC(=[OH+])C1CCC(S(C)(=O)=O)C1: O; 217.1